Acidities, calculated (isolated molecules, 298.15 K, from a machine-learned potential, ±2 kJ/mol)

**C=CC(OC#N)S(C)=O**

ion formed	atom	deprotonation enthalpy (kJ/mol)
C=C[C-](OC#N)S(C)=O	C	1440
C=CC(OC#N)S([CH2-])=O	C	1494

**CCc1cnn[nH]1**

ion formed	atom	deprotonation enthalpy (kJ/mol)
CCc1cnn[n-]1	N	1433

**CC1CC(S(C)(=O)=O)CO1**

ion formed	atom	deprotonation enthalpy (kJ/mol)
[CH2-]S(=O)(=O)C1COC(C)C1	C	1518
CC1C[C-](S(C)(=O)=O)CO1	C	1525